**Computed bond strengths of CC(=O)Nc1ccnc(CO)c1 (gas phase, 298.15 K, from a machine-learned potential, ±0.5 kcal/mol)**

| bond | radicals formed | bond dissociation enthalpy (kcal/mol) |
| --- | --- | --- |
| C-H | CC(=O)Nc1[c]cnc(CO)c1 + [H] (hydrogen atom) | 114.3 |
| C-H | CC(=O)Nc1[c]c(CO)ncc1 + [H] (hydrogen atom) | 113.7 |
| C-N | CC([NH])=O + OCc1c[c]ccn1 | 110.8 |
| C-H | CC(=O)Nc1c[c]nc(CO)c1 + [H] (hydrogen atom) | 108.6 |
| O-H | CC(=O)Nc1ccnc(C[O])c1 + [H] (hydrogen atom) | 106.1 |
| N-H | CC(=O)[N]c1ccnc(CO)c1 + [H] (hydrogen atom) | 101.5 |
| C-C | CC(=O)Nc1c[c]ncc1 + [CH2]O | 98.3 |
| C-H | [CH2]C(=O)Nc1ccnc(CO)c1 + [H] (hydrogen atom) | 98.0 |
| C-C | [CH3] (methyl radical) + O=[C]Nc1ccnc(CO)c1 | 88.8 |
| C-N | C[C]=O (acetyl radical) + [NH]c1ccnc(CO)c1 | 87.4 |
| C-O | [CH2]c1cc(NC(C)=O)ccn1 + [OH] (hydroxyl radical) | 85.3 |
| C-H | CC(=O)Nc1ccnc([CH]O)c1 + [H] (hydrogen atom) | 79.9 |